Bonds broken and formed (computed, isolated molecules, 298.15 K, bond dissociation enthalpies in kJ/mol, machine-learned potential, ±2 kJ/mol)

C#CCOC(=O)C(N)C(=O)O + hydrogen ([H][H]) -> C#CCOC(=O)C(N)C=O + water (O): ΔH 18 kJ/mol
  broken: C-O in C#CCOC(=O)C(N)C(=O)O 458, H-H in hydrogen ([H][H]) 435
  formed: C-H in C#CCOC(=O)C(N)C=O 379, O-H in water (O) 496

C#CCOC(=O)C(N)C(C)(C)C + hydrogen peroxide (OO) -> C#CCOC(=O)C(N)O + tert-butanol (CC(C)(C)O): ΔH -244 kJ/mol
  broken: C-C in C#CCOC(=O)C(N)C(C)(C)C 282, O-O in hydrogen peroxide (OO) 210
  formed: C-O in C#CCOC(=O)C(N)O 334, C-O in tert-butanol (CC(C)(C)O) 402

C#CCOC(=O)C(N)C=O + ammonia (N) -> NC(=O)C(N)C=O + hydroxymethylacetylene (C#CCO): ΔH -10 kJ/mol
  broken: C-O in C#CCOC(=O)C(N)C=O 419, N-H in ammonia (N) 449
  formed: C-N in NC(=O)C(N)C=O 433, O-H in hydroxymethylacetylene (C#CCO) 445

C#CCOC(=O)C(N)CN + hydrogen sulfide (S) -> mercaptoacetylene (C#CS) + COC(=O)C(N)CN: ΔH 20 kJ/mol
  broken: C-C in C#CCOC(=O)C(N)CN 507, S-H in hydrogen sulfide (S) 380
  formed: C-S in mercaptoacetylene (C#CS) 450, C-H in COC(=O)C(N)CN 417